# Electron affinities of radicals, calculated (gas phase, 298.15 K, ±0.5 kcal/mol)

radical: anion; electron affinity (kcal/mol)
O=C(O)[CH]c1ccno1: O=C(O)[CH-]c1ccno1; 60.9
[O]C(=O)Cc1ccno1: O=C([O-])Cc1ccno1; 90.8